Deprotonation enthalpies, computed (isolated molecules, 298.15 K, ±0.02 eV):

**Cc1ccc(C2CCN2)cc1**

ion formed	atom	deprotonation enthalpy (eV)
Cc1ccc(C2CC[N-]2)cc1	N	16.791

**N#CNc1nnno1**

ion formed	atom	deprotonation enthalpy (eV)
N#C[N-]c1nnno1	N	13.269

**COC(=O)CNC(=O)OCN(C)C**

ion formed	atom	deprotonation enthalpy (eV)
COC(=O)C[N-]C(=O)OCN(C)C	N	15.344
COC(=O)[CH-]NC(=O)OCN(C)C	C	15.625